Electron affinities of radicals (computed, isolated molecules, 298.15 K, ±0.4 kcal/mol):

{"radical": "O=C(CCl)[C](O)O", "anion": "O=C(CCl)[C-](O)O", "electron_affinity_kcal_per_mol": 35.6}
{"radical": "[CH2]C(=O)ONCSC", "anion": "[CH2-]C(=O)ONCSC", "electron_affinity_kcal_per_mol": 49.2}
{"radical": "O=C([CH]Cl)C(O)O", "anion": "O=C([CH-]Cl)C(O)O", "electron_affinity_kcal_per_mol": 61.9}
{"radical": "[O]C(O)C(=O)CCl", "anion": "O=C(CCl)C([O-])O", "electron_affinity_kcal_per_mol": 72.6}